**Reaction energies (computed, gas phase, 298.15 K, machine-learned potential, ±1 kcal/mol)**

{"reaction": "O=S(=O)(c1ccncn1)C1CCC2CCCCCC21Cl + Cl -> O=S(=O)(c1ccncn1)C1CCC2CCCCCC21 + ClCl", "type": "reverse of the chlorination of a saturated carbon", "heat_of_reaction_kcal_per_mol": 26.8}
{"reaction": "O=S(=O)(c1ccncn1)C1CCC2C(Cl)CCCCC21 + Cl -> O=S(=O)(c1ccncn1)C1CCC2CCCCCC21 + ClCl", "type": "reverse of the chlorination of a saturated carbon", "heat_of_reaction_kcal_per_mol": 30.6}
{"reaction": "O=[N+]([O-])c1nccc(S(=O)(=O)C2CCC3CCCCCC32)n1 + O -> O=S(=O)(c1ccncn1)C1CCC2CCCCCC21 + O[N+](=O)[O-]", "type": "reverse of the nitration of the aromatic ring with nitric acid", "heat_of_reaction_kcal_per_mol": 23.1}
{"reaction": "O=S(=O)(c1ncncc1Cl)C1CCC2CCCCCC21 + Cl -> O=S(=O)(c1ccncn1)C1CCC2CCCCCC21 + ClCl", "type": "reverse of the chlorination of the aromatic ring", "heat_of_reaction_kcal_per_mol": 23.3}
{"reaction": "O=[N+]([O-])c1cncnc1S(=O)(=O)C1CCC2CCCCCC21 + O -> O=S(=O)(c1ccncn1)C1CCC2CCCCCC21 + O[N+](=O)[O-]", "type": "reverse of the nitration of the aromatic ring with nitric acid", "heat_of_reaction_kcal_per_mol": 15.3}
{"reaction": "O=S(=O)(c1ccnc(Cl)n1)C1CCC2CCCCCC21 + Cl -> O=S(=O)(c1ccncn1)C1CCC2CCCCCC21 + ClCl", "type": "reverse of the chlorination of the aromatic ring", "heat_of_reaction_kcal_per_mol": 27.9}